Calculated positions (Å), a molecule relaxed and distorted. Atoms in the order of the SMILES, hydrogens last

CC(C)(C)C[C@@H](O)[Si](C)(C)C

Relaxed:
atom x y z
C1 0.48 -0.81 2.53
C2 -0.86 -0.65 1.81
C3 -1.83 0.09 2.72
C4 -1.43 -2.04 1.51
C5 -0.67 0.18 0.53
C6 0.09 -0.49 -0.63
O7 -0.78 -1.26 -1.47
Si8 0.92 0.77 -1.78
C9 2.25 1.65 -0.82
C10 1.67 -0.16 -3.21
C11 -0.37 1.98 -2.38
H12 1.21 -1.32 1.91
H13 0.35 -1.39 3.45
H14 0.88 0.17 2.81
H15 -1.96 -0.43 3.67
H16 -1.47 1.10 2.93
H17 -2.81 0.19 2.25
H18 -2.37 -1.97 0.96
H19 -1.63 -2.58 2.43
H20 -0.72 -2.64 0.93
H21 -1.65 0.47 0.13
H22 -0.17 1.10 0.82
H23 0.88 -1.14 -0.22
H24 -1.19 -1.95 -0.94
H25 1.85 2.24 0.01
H26 2.80 2.34 -1.47
H27 2.98 0.95 -0.41
H28 2.15 0.52 -3.92
H29 0.90 -0.72 -3.75
H30 2.42 -0.87 -2.87
H31 0.06 2.69 -3.08
H32 -0.80 2.54 -1.55
H33 -1.18 1.45 -2.89

7.02 eV higher:
atom x y z
C1 0.51 -0.82 2.47
C2 -0.81 -0.60 1.94
C3 -1.79 0.17 2.75
C4 -1.44 -1.99 1.49
C5 -0.79 0.16 0.62
C6 0.13 -0.52 -0.59
O7 -0.79 -1.12 -1.41
Si8 0.88 0.74 -1.77
C9 2.23 1.65 -0.73
C10 1.57 -0.09 -3.20
C11 -0.37 1.86 -2.35
H12 1.19 -1.19 2.01
H13 0.31 -1.46 3.47
H14 0.84 0.16 2.79
H15 -1.91 -0.34 3.67
H16 -1.68 0.98 3.00
H17 -2.83 0.17 2.23
H18 -2.45 -2.11 0.91
H19 -1.69 -2.58 2.39
H20 -0.72 -2.57 0.87
H21 -1.66 0.58 0.02
H22 -0.08 1.15 0.79
H23 0.95 -1.13 -0.39
H24 -1.21 -2.04 -0.88
H25 1.91 2.18 0.08
H26 2.97 2.31 -1.44
H27 2.85 1.05 -0.40
H28 2.23 0.50 -3.87
H29 0.91 -0.76 -3.85
H30 2.42 -0.80 -2.88
H31 0.11 2.70 -3.04
H32 -0.79 2.52 -1.50
H33 -1.18 1.42 -2.92